**Bond lengths and angles, calculated (gas phase, atoms numbered as in the SMILES, hydrogens last)**

O=C(OCO)c1cccc(F)c1

bond: length (Å)
O1=C2: 1.211
C2-O3: 1.340
O3-C4: 1.442
C4-O5: 1.378
C2-C6: 1.485
C6:C7: 1.393
C7:C8: 1.388
C8:C9: 1.391
C9:C10: 1.384
C10-F11: 1.341
C10:C12: 1.381
C12:C6: 1.394

angle: value (degrees)
O1-C2-O3: 123.1
O1-C2-C6: 123.9
O3-C2-C6: 113.0
C2-O3-C4: 113.6
O3-C4-O5: 112.3
C2-C6-C7: 118.1
C2-C6-C12: 121.2
C7-C6-C12: 120.7
C6-C7-C8: 119.7
C7-C8-C9: 120.4
C8-C9-C10: 118.5
C9-C10-F11: 118.7
C9-C10-C12: 122.6
F11-C10-C12: 118.7

O=C(OCO)c1cccc(S)c1

bond: length (Å)
O1=C2: 1.212
C2-O3: 1.339
O3-C4: 1.441
C4-O5: 1.378
C2-C6: 1.484
C6:C7: 1.393
C7:C8: 1.389
C8:C9: 1.388
C9:C10: 1.397
C10-S11: 1.762
C10:C12: 1.390
C12:C6: 1.393

angle: value (degrees)
O1-C2-O3: 122.9
O1-C2-C6: 124.0
O3-C2-C6: 113.1
C2-O3-C4: 113.7
O3-C4-O5: 112.4
C2-C6-C7: 121.9
C2-C6-C12: 117.4
C7-C6-C12: 120.7
C6-C7-C8: 119.1
C7-C8-C9: 120.6
C8-C9-C10: 120.2
C9-C10-S11: 117.8
C9-C10-C12: 119.5
S11-C10-C12: 122.7

O=C(OCO)c1ccccc1

bond: length (Å)
O1=C2: 1.212
C2-O3: 1.341
O3-C4: 1.440
C4-O5: 1.379
C2-C6: 1.483
C6:C7: 1.394
C7:C8: 1.387
C8:C9: 1.392
C9:C10: 1.391
C10:C11: 1.389
C11:C6: 1.394

angle: value (degrees)
O1-C2-O3: 122.8
O1-C2-C6: 124.1
O3-C2-C6: 113.1
C2-O3-C4: 113.6
O3-C4-O5: 112.3
C2-C6-C7: 117.9
C2-C6-C11: 121.8
C7-C6-C11: 120.3
C6-C7-C8: 119.9
C7-C8-C9: 119.9
C8-C9-C10: 120.2
C9-C10-C11: 120.1
C10-C11-C6: 119.6